Bonds broken and formed, computed (isolated molecules, 298.15 K, bond dissociation enthalpies in kJ/mol, from a machine-learned potential, ±2 kJ/mol)

C#CNC(N)C(=O)O + hydrogen chloride (Cl) → O=C(O)Cl + C#CNCN: ΔH 48.6 kJ/mol
  broken: C-C in C#CNC(N)C(=O)O 362.9, Cl-H in hydrogen chloride (Cl) 431.1
  formed: C-Cl in O=C(O)Cl 352.0, C-H in C#CNCN 393.4

c1onc2c1CCCC2 + hydrogen chloride (Cl) → Clc1onc2c1CCCC2 + hydrogen ([H][H]): ΔH 70.1 kJ/mol
  broken: C-H in c1onc2c1CCCC2 493.6, Cl-H in hydrogen chloride (Cl) 431.1
  formed: C-Cl in Clc1onc2c1CCCC2 419.2, H-H in hydrogen ([H][H]) 435.4

OCCc1c[nH]nn1 + hydrogen chloride (Cl) → Clc1c[nH]nn1 + ethanol (CCO): ΔH 61.8 kJ/mol
  broken: C-C in OCCc1c[nH]nn1 476.7, Cl-H in hydrogen chloride (Cl) 431.1
  formed: C-Cl in Clc1c[nH]nn1 419.7, C-H in ethanol (CCO) 426.3

CCC1CCCC1SC + hydrogen sulfide (S) → methanethiol (CS) + CCC1CCCC1S: ΔH 12.4 kJ/mol
  broken: C-S in CCC1CCCC1SC 308.5, S-H in hydrogen sulfide (S) 380.5
  formed: C-S in methanethiol (CS) 311.1, S-H in CCC1CCCC1S 365.5

C=C(O)CC(C)C + hydrogen chloride (Cl) → C=C(O)CC(C)CCl + hydrogen ([H][H]): ΔH 64.0 kJ/mol
  broken: C-H in C=C(O)CC(C)C 425.7, Cl-H in hydrogen chloride (Cl) 431.1
  formed: C-Cl in C=C(O)CC(C)CCl 357.4, H-H in hydrogen ([H][H]) 435.4

N#Cc1cc(Br)no1 + ammonia (N) → NBr + N#Cc1ccno1: ΔH 84.1 kJ/mol
  broken: Br-C in N#Cc1cc(Br)no1 347.3, N-H in ammonia (N) 448.6
  formed: Br-N in NBr 217.8, C-H in N#Cc1ccno1 494.0